A distorted molecule: computed positions (Å), displacements from the relaxed shape (Å), forces (kcal/mol/Å, ±0.2) and work on the way back, half of force times distance (kcal/mol); atoms in the order of the SMILES, hydrogens last

C=C(C)[C@@H](C=O)/C=C/B(O)O

| atom | x (Å) | y (Å) | z (Å) | dx (Å) | dy (Å) | dz (Å) | Fx (kcal/mol/Å) | Fy (kcal/mol/Å) | Fz (kcal/mol/Å) | work (kcal/mol) |
| --- | --- | --- | --- | --- | --- | --- | --- | --- | --- | --- |
| C1 | 0.023 | 1.181 | -2.654 | 0.000 | 0.000 | 0.000 | -0.2 | -0.2 | 1.2 | 0.0 |
| C2 | -0.353 | 0.293 | -1.731 | 0.000 | 0.000 | 0.000 | 0.2 | 0.9 | -0.5 | 0.0 |
| C3 | -0.455 | -1.176 | -2.010 | 0.000 | 0.000 | 0.000 | -0.3 | -0.5 | 0.9 | 0.0 |
| C4 | -0.745 | 0.752 | -0.335 | 0.000 | 0.000 | 0.000 | -1.0 | 4.2 | -4.0 | 0.0 |
| C5 | -2.264 | 0.694 | -0.291 | 0.000 | 0.000 | 0.000 | -41.7 | 38.7 | -28.1 | 0.0 |
| O6 | -2.903 | -0.157 | 0.273 | 0.000 | 0.000 | 0.000 | 6.9 | 14.7 | -10.2 | 0.0 |
| C7 | -0.114 | -0.069 | 0.747 | 0.000 | 0.000 | 0.000 | -1.0 | -0.5 | 1.3 | 0.0 |
| C8 | 0.888 | 0.362 | 1.524 | 0.000 | 0.000 | 0.000 | 0.1 | 0.7 | -0.9 | 0.0 |
| B9 | 1.526 | -0.534 | 2.624 | 0.000 | 0.000 | 0.000 | 0.3 | -0.7 | 0.8 | 0.0 |
| O10 | 1.076 | -1.809 | 2.784 | 0.000 | 0.000 | 0.000 | -0.1 | 0.3 | -0.5 | 0.0 |
| O11 | 2.532 | -0.104 | 3.448 | 0.000 | 0.000 | 0.000 | -0.3 | 0.5 | -0.5 | 0.0 |
| H12 | 0.276 | 0.867 | -3.656 | 0.000 | 0.000 | 0.000 | 0.1 | -0.1 | -0.4 | 0.0 |
| H13 | 0.099 | 2.235 | -2.424 | 0.000 | 0.000 | 0.000 | -0.2 | -0.2 | -0.1 | 0.0 |
| H14 | 0.273 | -1.731 | -1.417 | 0.000 | 0.000 | 0.000 | -0.2 | 0.1 | -0.2 | 0.0 |
| H15 | -1.442 | -1.559 | -1.742 | 0.000 | 0.000 | 0.000 | 0.3 | 0.1 | -0.2 | 0.0 |
| H16 | -0.273 | -1.382 | -3.061 | 0.000 | 0.000 | 0.000 | 0.0 | 0.0 | -0.5 | 0.0 |
| H17 | -0.457 | 1.801 | -0.232 | 0.000 | 0.000 | 0.000 | -0.4 | -0.5 | -0.2 | 0.0 |
| H18 | -2.864 | 1.646 | -0.994 | -0.100 | 0.159 | -0.117 | 37.5 | -56.9 | 41.6 | 8.8 |
| H19 | -0.507 | -1.068 | 0.894 | 0.000 | 0.000 | 0.000 | 0.0 | -0.1 | -0.1 | 0.0 |
| H20 | 1.254 | 1.374 | 1.360 | 0.000 | 0.000 | 0.000 | -0.2 | -0.2 | 0.1 | 0.0 |
| H21 | 1.536 | -2.260 | 3.494 | 0.000 | 0.000 | 0.000 | 0.1 | -0.1 | 0.2 | 0.0 |
| H22 | 2.793 | 0.801 | 3.284 | 0.000 | 0.000 | 0.000 | 0.1 | -0.3 | 0.1 | 0.0 |

Sum of the work: 8.8 kcal/mol. Energy above the relaxed shape: 11.0 kcal/mol